Calculated vibrations (gas phase, harmonic)

**N#CN(N)[C@H]1COC[C@@H](CN)[C@]1(CCO)[N+](=O)[O-], C9H17N5O4**

Frequencies (harmonic, cm-1): 39, 50, 66, 82, 113, 126, 144, 161, 178, 188, 212, 227, 228, 252, 265, 288, 319, 330, 347, 354, 372, 404, 430, 454, 497, 512, 522, 568, 622, 659, 679, 715, 743, 773, 836, 866, 884, 918, 942, 957, 972, 984, 990, 1015, 1059, 1066, 1081, 1093, 1114, 1133, 1156, 1188, 1205, 1226, 1227, 1258, 1279, 1290, 1301, 1322, 1334, 1345, 1348, 1352, 1374, 1386, 1392, 1410, 1417, 1424, 1433, 1442, 1479, 1480, 1507, 1511, 1522, 1525, 1597, 1665, 1684, 2260, 3010, 3013, 3018, 3023, 3074, 3085, 3086, 3094, 3107, 3120, 3124, 3140, 3481, 3495, 3572, 3582, 3661
Zero-point energy: 7.926 eV
Entropy at 298.15 K (vibrations below 60 cm^-1 counted as 60): 562.1 J/(mol K)
Rotational constants (GHz): 0.557, 0.366, 0.340

**N#CN(N)[C@H]1COC[C@@H](CN)[C@@]1(CCO)[N+](=O)[O-], C9H17N5O4**

Frequencies (harmonic, cm-1): 12, 52, 76, 82, 95, 106, 132, 153, 175, 199, 216, 234, 238, 248, 271, 275, 288, 305, 322, 327, 357, 395, 402, 436, 464, 486, 511, 542, 560, 589, 652, 662, 737, 804, 830, 854, 877, 908, 928, 932, 956, 974, 998, 1040, 1048, 1090, 1100, 1116, 1126, 1141, 1170, 1179, 1186, 1214, 1233, 1249, 1259, 1264, 1283, 1290, 1331, 1333, 1346, 1363, 1371, 1377, 1386, 1405, 1412, 1426, 1434, 1439, 1462, 1482, 1501, 1514, 1518, 1546, 1596, 1674, 1686, 2263, 3006, 3025, 3032, 3052, 3061, 3074, 3087, 3093, 3098, 3110, 3112, 3154, 3478, 3504, 3581, 3589, 3852
Zero-point energy: 7.899 eV
Entropy at 298.15 K (vibrations below 60 cm^-1 counted as 60): 569.4 J/(mol K)
Rotational constants (GHz): 0.576, 0.373, 0.352

**N#CN(N)C[C@H]1CC[C@H](F)C1, C7H12FN3**

Frequencies (harmonic, cm-1): 25, 36, 75, 113, 133, 198, 224, 295, 345, 354, 398, 432, 437, 548, 619, 651, 751, 787, 801, 835, 874, 899, 941, 958, 980, 1003, 1028, 1094, 1107, 1128, 1163, 1209, 1230, 1254, 1268, 1288, 1306, 1333, 1334, 1346, 1350, 1365, 1387, 1396, 1416, 1471, 1476, 1482, 1511, 1683, 2262, 3036, 3040, 3050, 3057, 3073, 3101, 3106, 3114, 3120, 3130, 3469, 3569
Zero-point energy: 5.298 eV
Entropy at 298.15 K (vibrations below 60 cm^-1 counted as 60): 438.4 J/(mol K)
Rotational constants (GHz): 1.907, 0.617, 0.596